# Proton affinities of NCc1ccc2ccc(O)nc2c1 (calculated, isolated molecules, 298.15 K, machine-learned potential, ±0.6 kcal/mol)

ion formed: atom, proton affinity (kcal/mol)
NCc1ccc2ccc(O)[nH+]c2c1: N, 227.9
[NH3+]Cc1ccc2ccc(O)nc2c1: N, 221.1
NCc1ccc2ccc([OH2+])nc2c1: O, 181.2